One bond to hydrogen stretched or pressed, computed positions (Å) and forces (eV/Å, ±0.009). Atoms in the order of the SMILES, hydrogens last

molecule                             bond     relaxed length (Å)  length (Å)  force on H, away from its neighbour (eV/Å)  energy above the relaxed shape (eV)
OC(O)(CC(F)(F)F)OC(F)(F)F            O1–H14   0.963               0.847       8.850                                       0.443
C#Cc1ccnc(C(C)(C)C)n1                C11–H24  1.087               1.306       -4.009                                      0.535
C#CCC[C@@H](O)[C@@H](O)c1ccc(Cl)cc1  C11–H26  1.079               0.950       6.768                                       0.387
COC(=O)CCC(=O)[Si](C)(C)C            C6–H18   1.091               1.310       -3.903                                      0.521
CC(C)(C)/C(O)=C/C(=O)CC(N)=O         N12–H27  1.002               0.882       8.410                                       0.446
O=CC[C@@H](C=O)CCC(=O)O              C7–H17   1.090               1.308       -3.901                                      0.522

**OC(O)(CC(F)(F)F)OC(F)(F)F**

17
positions, forces
O 0.660 1.466 0.092 7.366 -2.239 -3.944
C 0.700 0.107 -0.134 0.181 -0.051 -0.094
O 1.903 -0.191 -0.709 -0.005 -0.013 -0.012
C 0.596 -0.754 1.116 0.007 0.005 0.007
C -0.731 -0.719 1.833 -0.058 0.084 0.027
F -0.593 -1.200 3.070 0.013 -0.019 0.019
F -1.206 0.539 1.953 0.052 -0.023 -0.044
F -1.673 -1.435 1.231 -0.002 -0.020 -0.010
O -0.405 -0.311 -0.968 0.000 0.036 0.027
C -0.739 0.434 -2.037 -0.014 0.036 -0.042
F 0.322 0.859 -2.733 0.005 -0.001 0.003
F -1.445 1.517 -1.705 0.009 -0.024 0.019
F -1.486 -0.306 -2.835 0.005 -0.004 0.014
H -0.068 1.666 0.477 -7.558 2.245 4.023
H 2.100 0.493 -1.357 -0.007 -0.018 0.021
H 0.803 -1.787 0.848 0.008 0.014 -0.009
H 1.362 -0.406 1.804 -0.006 -0.008 -0.003

**C#Cc1ccnc(C(C)(C)C)n1**

24
positions, forces
C -0.994 -4.437 0.884 -0.038 -0.077 0.041
C -0.561 -3.429 0.384 0.028 0.057 -0.038
C -0.025 -2.256 -0.244 -0.022 -0.003 0.028
C 0.759 -2.361 -1.385 0.005 -0.055 -0.008
C 1.229 -1.171 -1.918 0.016 0.037 -0.012
N 0.957 0.013 -1.379 -0.028 -0.028 -0.020
C 0.191 0.013 -0.276 0.014 -0.023 -0.019
C -0.109 1.373 0.327 0.120 0.011 -0.230
C -0.982 1.251 1.569 0.059 0.023 0.061
C -0.827 2.219 -0.728 -0.013 0.023 -0.017
C 1.220 2.041 0.693 1.945 0.337 -2.741
N -0.313 -1.071 0.315 0.009 0.021 0.000
H -1.384 -5.316 1.336 0.010 0.021 -0.009
H 0.984 -3.319 -1.826 0.000 0.014 0.005
H 1.848 -1.166 -2.807 -0.007 -0.002 0.001
H -0.497 0.653 2.339 -0.013 0.000 -0.007
H -1.170 2.248 1.969 -0.010 0.004 0.004
H -1.937 0.782 1.339 0.022 0.003 -0.014
H -0.211 2.329 -1.619 0.000 -0.007 0.019
H -1.037 3.210 -0.322 0.005 -0.015 -0.004
H -1.774 1.762 -1.015 -0.010 -0.001 0.013
H 1.755 1.456 1.441 0.124 -0.002 -0.141
H 1.029 3.031 1.109 0.099 0.031 -0.157
H 1.980 2.165 -0.362 -2.318 -0.371 3.250

**C#CCC[C@@H](O)[C@@H](O)c1ccc(Cl)cc1**

28
positions, forces
C -0.805 0.413 3.802 -0.048 0.051 0.037
C -0.097 -0.398 3.261 0.036 -0.046 -0.025
C 0.751 -1.363 2.561 0.011 0.001 -0.007
C 0.761 -1.135 1.047 0.009 -0.032 0.023
C 1.329 0.219 0.677 0.034 -0.017 -0.028
O 2.694 0.231 1.112 -0.020 0.013 0.002
C 1.309 0.497 -0.832 -0.019 -0.009 -0.007
O 2.129 -0.433 -1.506 0.019 -0.015 0.007
C -0.084 0.451 -1.400 0.028 0.076 0.052
C -0.984 1.469 -1.086 0.029 -0.123 -0.062
C -2.291 1.436 -1.555 4.239 -4.786 -1.483
C -2.691 0.375 -2.356 0.136 -0.081 0.003
Cl -4.315 0.327 -2.955 -0.023 0.013 0.003
C -1.810 -0.643 -2.688 -0.001 -0.021 -0.023
C -0.505 -0.601 -2.206 -0.057 -0.010 -0.023
H -1.433 1.113 4.296 0.016 -0.012 -0.011
H 1.769 -1.291 2.945 -0.014 -0.001 -0.003
H 0.393 -2.370 2.775 0.002 0.013 -0.004
H 1.359 -1.912 0.571 -0.013 0.016 0.003
H -0.254 -1.211 0.659 -0.001 0.002 -0.006
H 0.763 1.001 1.189 -0.009 0.018 0.014
H 2.978 1.142 1.204 0.001 -0.009 0.001
H 1.705 1.511 -0.976 0.004 0.014 0.002
H 2.928 -0.513 -0.974 -0.006 0.005 -0.006
H -0.666 2.302 -0.471 -0.004 0.006 0.003
H -2.906 2.128 -1.342 -4.367 4.939 1.530
H -2.140 -1.456 -3.319 0.006 0.006 0.007
H 0.193 -1.383 -2.462 0.013 -0.011 -0.001

**COC(=O)CCC(=O)[Si](C)(C)C**

28
positions, forces
C 2.290 3.377 2.018 0.012 0.045 -0.009
O 0.990 3.354 1.419 -0.003 0.012 -0.008
C 0.483 2.128 1.242 0.051 -0.057 0.032
O 1.053 1.117 1.573 0.011 0.053 -0.010
C -0.877 2.180 0.599 -0.035 -0.111 0.211
C -1.347 0.787 0.231 -0.032 -1.925 2.637
C -0.480 0.155 -0.849 0.003 -0.225 0.151
O 0.161 0.865 -1.608 -0.024 0.083 0.031
Si -0.355 -1.757 -0.980 -0.028 -0.005 0.019
C 0.370 -2.150 -2.645 0.020 0.009 0.003
C 0.760 -2.302 0.411 0.028 0.020 -0.020
C -2.062 -2.493 -0.778 0.000 0.022 0.003
H 2.997 2.827 1.403 -0.004 -0.001 0.005
H 2.259 2.934 3.010 -0.003 -0.009 0.005
H 2.566 4.425 2.075 -0.010 -0.030 0.000
H -0.809 2.816 -0.281 -0.010 -0.028 -0.041
H -1.562 2.662 1.298 0.017 -0.012 -0.024
H -1.365 0.006 1.282 0.044 2.317 -3.141
H -2.370 0.816 -0.158 -0.007 -0.113 0.164
H 0.530 -3.223 -2.763 0.000 0.011 0.003
H -0.287 -1.813 -3.447 -0.006 -0.003 -0.008
H 1.326 -1.642 -2.768 -0.014 -0.014 0.001
H 0.895 -3.384 0.396 0.001 -0.010 0.003
H 1.741 -1.832 0.323 -0.018 -0.013 0.003
H 0.351 -2.021 1.381 -0.004 0.001 0.005
H -2.503 -2.217 0.181 0.008 0.001 -0.012
H -2.736 -2.161 -1.568 -0.001 0.001 0.002
H -2.015 -3.582 -0.818 0.002 -0.018 -0.002

**CC(C)(C)/C(O)=C/C(=O)CC(N)=O**

28
positions, forces
C 2.748 -1.503 -0.676 -0.002 -0.025 0.015
C 1.344 -1.605 -0.069 -0.007 0.035 -0.014
C 0.456 -2.449 -0.975 0.009 -0.019 0.003
C 1.429 -2.258 1.315 -0.013 -0.019 0.000
C 0.803 -0.208 0.110 0.008 -0.008 0.030
O 1.565 0.555 0.877 0.007 -0.010 -0.006
C -0.360 0.267 -0.433 -0.005 0.002 -0.010
C -0.791 1.611 -0.181 -0.033 -0.024 -0.033
O -0.137 2.398 0.530 0.017 0.033 0.027
C -2.081 2.083 -0.810 0.002 -0.030 0.004
C -3.130 2.579 0.182 0.169 -0.001 -0.112
N -2.679 3.467 1.100 5.251 -2.370 -5.876
O -4.288 2.226 0.095 -0.027 0.013 0.032
H 3.408 -0.923 -0.036 -0.001 0.005 -0.005
H 3.163 -2.505 -0.791 -0.003 0.015 -0.001
H 2.713 -1.032 -1.658 0.002 0.003 -0.006
H 0.892 -3.443 -1.071 -0.005 0.003 -0.002
H -0.547 -2.562 -0.565 -0.003 0.000 0.006
H 0.379 -2.020 -1.974 0.001 0.008 -0.011
H 2.068 -1.681 1.979 0.011 0.011 0.011
H 0.440 -2.339 1.768 0.013 -0.004 -0.003
H 1.844 -3.261 1.216 -0.005 0.001 0.002
H 1.110 1.437 0.934 0.000 0.002 -0.005
H -0.966 -0.370 -1.052 -0.007 -0.003 0.000
H -2.547 1.301 -1.401 0.003 -0.004 -0.007
H -1.830 2.918 -1.468 -0.007 0.012 0.002
H -3.241 3.713 1.734 -5.335 2.410 6.039
H -1.686 3.573 1.232 -0.038 -0.033 -0.082

**O=CC[C@@H](C=O)CCC(=O)O**

21
positions, forces
O -1.488 1.202 -0.809 -0.017 -0.017 -0.020
C -0.574 1.833 -0.329 0.013 0.027 -0.002
C 0.122 1.444 0.942 0.013 0.027 0.026
C -0.146 0.011 1.401 0.205 0.088 -0.008
C -1.629 -0.288 1.469 0.001 -0.053 -0.015
O -2.102 -1.383 1.292 -0.007 -0.018 -0.007
C 0.634 -1.094 0.688 3.219 0.652 0.208
C 0.278 -1.363 -0.770 0.219 0.015 0.038
C 0.940 -0.443 -1.750 0.041 0.071 -0.007
O 1.653 0.494 -1.482 -0.025 -0.019 -0.036
O 0.652 -0.780 -3.019 -0.015 -0.021 -0.001
H -0.229 2.766 -0.803 -0.001 -0.014 0.011
H -0.225 2.156 1.701 0.000 -0.006 -0.011
H 1.190 1.621 0.819 -0.019 -0.018 0.005
H 0.167 -0.022 2.453 0.001 -0.004 -0.007
H -2.272 0.561 1.763 0.008 0.021 0.007
H 1.912 -0.829 0.779 -3.808 -0.805 -0.260
H 0.451 -2.015 1.239 0.184 0.031 0.023
H 0.574 -2.377 -1.047 -0.002 0.022 0.017
H -0.798 -1.310 -0.940 -0.012 0.017 0.042
H 1.101 -0.138 -3.582 0.003 0.004 -0.004